## Electron affinities of radicals (computed, isolated molecules, 298.15 K, from a machine-learned potential, ±0.6 kcal/mol)

radical                            anion                              electron affinity (kcal/mol)
C=CC1=C[N]C(S)=N1                  C=Cc1c[n-]c(S)n1                   59.6
C=Cc1c[nH]c([S])n1                 C=Cc1c[nH]c([S-])n1                57.3
O=[N+]([O-])c1ccc(C2=CC=C[N]2)cc1  O=[N+]([O-])c1ccc(-c2ccc[n-]2)cc1  67.7
NCOC(=O)[C](N)C(F)(F)F             NCOC(=O)[C-](N)C(F)(F)F            43.8
[NH]C(C(=O)OCN)C(F)(F)F            [NH-]C(C(=O)OCN)C(F)(F)F           44.3
CN(C)c1ccnc(C[NH])n1               CN(C)c1ccnc(C[NH-])n1              19.8
COc1ccc(OC(=O)[CH]C(=O)O)cc1       COc1ccc(OC(=O)[CH-]C(=O)O)cc1      76.2
COc1ccc(OC(=O)CC([O])=O)cc1        COc1ccc(OC(=O)CC(=O)[O-])cc1       92.2
CC([O])(C#N)c1ccc(C#N)cc1          CC([O-])(C#N)c1ccc(C#N)cc1         81.6
CN(CCl)C(=O)[CH]C=O                CN(CCl)C(=O)[CH-]C=O               70.4
FC(F)(F)C1=NC(C2CC2)=C[N]1         FC(F)(F)c1nc(C2CC2)c[n-]1          69.6
CC[CH]C(=O)OC(C)CCc1ccccc1         CC[CH-]C(=O)OC(C)CCc1ccccc1        41.5
CC(C)C1CCCC[C]1C#N                 CC(C)C1CCCC[C-]1C#N                31.4
[CH2]C(=O)OC1CCC(=O)C(CN)C1        [CH2-]C(=O)OC1CCC(=O)C(CN)C1       49.0
CC(=O)OC1C[CH]C(=O)C(CN)C1         CC(=O)OC1C[CH-]C(=O)C(CN)C1        47.5
CC(=O)OC1CCC(=O)[C](CN)C1          CC(=O)OC1CCC(=O)[C-](CN)C1         45.4
CC(=O)OC1CCC(=O)C(C[NH])C1         CC(=O)OC1CCC(=O)C(C[NH-])C1        29.0